# Vibrations (computed, gas phase, harmonic)

## CN(/C=C\CC#N)CB(O)O, C6H11BN2O2

Harmonic vibrations (cm^-1): 16, 28, 34, 66, 145, 188, 236, 250, 298, 313, 355, 374, 411, 435, 448, 506, 513, 609, 626, 692, 734, 773, 837, 887, 909, 954, 970, 999, 1009, 1020, 1094, 1153, 1186, 1234, 1268, 1282, 1310, 1329, 1398, 1427, 1437, 1448, 1456, 1474, 1480, 1507, 1535, 1704, 2290, 3008, 3014, 3052, 3076, 3093, 3120, 3141, 3144, 3192, 3855, 3893
Zero-point energy: 4.850 eV
Entropy at 298.15 K (vibrations below 60 cm^-1 counted as 60): 458.7 J/(mol K)
Rotational constants (GHz): 1.562, 0.739, 0.590

## CN(/C=C\CC#N)CC1CC1, C9H14N2

Harmonic vibrations (cm^-1): 30, 42, 57, 85, 122, 186, 236, 267, 280, 308, 343, 371, 408, 472, 486, 586, 692, 730, 778, 811, 833, 852, 901, 913, 953, 961, 965, 1012, 1034, 1052, 1079, 1095, 1138, 1148, 1166, 1203, 1222, 1232, 1260, 1287, 1318, 1329, 1360, 1427, 1435, 1452, 1471, 1474, 1479, 1492, 1507, 1519, 1532, 1704, 2289, 3000, 3026, 3075, 3078, 3089, 3130, 3135, 3140, 3145, 3156, 3158, 3197, 3228, 3241
Zero-point energy: 5.900 eV
Entropy at 298.15 K (vibrations below 60 cm^-1 counted as 60): 453.6 J/(mol K)
Rotational constants (GHz): 2.854, 0.469, 0.453